Computed hydrolysis of the C(=O)-N bond with O by substituent (gas phase, 298.15 K, ±3 kJ/mol)

substituent: molecule; product; reaction enthalpy (kJ/mol)
nitro: O=CCNC(=O)c1cccc([N+](=O)[O-])c1; NCC=O + O=C(O)c1cccc([N+](=O)[O-])c1; 26
hydroxy: O=CCNC(=O)c1cccc(O)c1; NCC=O + O=C(O)c1cccc(O)c1; 25
hydroxymethyl: O=CCNC(=O)c1cccc(CO)c1; NCC=O + O=C(O)c1cccc(CO)c1; 24
aminomethyl: NCc1cccc(C(=O)NCC=O)c1; NCC=O + NCc1cccc(C(=O)O)c1; 24
phenyl: O=CCNC(=O)c1cccc(-c2ccccc2)c1; NCC=O + O=C(O)c1cccc(-c2ccccc2)c1; 24
carboxy: O=CCNC(=O)c1cccc(C(=O)O)c1; NCC=O + O=C(O)c1cccc(C(=O)O)c1; 25
methylthio: CSc1cccc(C(=O)NCC=O)c1; CSc1cccc(C(=O)O)c1 + NCC=O; 25
vinyl: C=Cc1cccc(C(=O)NCC=O)c1; C=Cc1cccc(C(=O)O)c1 + NCC=O; 24